# Reaction thermochemistry, computed (gas phase, 298.15 K, ±3 kJ/mol)

reaction: reaction enthalpy (kJ/mol) | ΔG (kJ/mol)
- CSCOC(=O)c1cc(C(C)=O)ccc1Cl + Cl ⇌ CSCOC(=O)c1cccc(C(C)=O)c1 + ClCl: 100.1 | 98.4
- C=C + CC(=O)c1cnccc1C ⇌ C=Cc1ccncc1C(C)=O + C: -20.1 | -16.2
- Cc1cccc(O)c1 + O=COCC(=O)O ⇌ O=C(O)COC(=O)c1cccc(O)c1 + C: -43.7 | -29.4
- CCC1SCCS1 + CO ⇌ OCCC1SCCS1 + C: -24.0 | -13.9
- CSc1cc2[nH]cc(F)c2cc1Cl + Cl ⇌ CSc1ccc2c(F)c[nH]c2c1 + ClCl: 117.0 | 113.7
- C#CC(Cc1ccc(OC)cc1[N+](=O)[O-])N=O + O ⇌ C#CC(Cc1ccc(OC)cc1)N=O + O[N+](=O)[O-]: 119.0 | 110.5